Enthalpies of homolysis (calculated, isolated molecules, 298.15 K, from a machine-learned potential, ±0.5 kcal/mol)

CC(C)(C)C=CC(C=O)[N+](=O)[O-]:

bond	radicals formed	enthalpy of homolysis (kcal/mol)
C-H	CC(C)(C)C=[C]C(C=O)[N+](=O)[O-] + [H]	110.5
C-H	CC(C)(C)[C]=CC(C=O)[N+](=O)[O-] + [H]	108.8
C-H	[CH2]C(C)(C)C=CC(C=O)[N+](=O)[O-] + [H]	102.6
C-C	C[C](C)C + [CH]=CC(C=O)[N+](=O)[O-]	100.8
C-C	[CH]=CC(C)(C)C + O=C[CH][N+](=O)[O-]	95.5
C-H	CC(C)(C)C=CC([C]=O)[N+](=O)[O-] + [H]	90.6
C-H	CC(C)(C)C=C[C](C=O)[N+](=O)[O-] + [H]	78.8
C-C	[CH3] + C[C](C)C=CC(C=O)[N+](=O)[O-]	72.6
C-C	CC(C)(C)C=C[CH][N+](=O)[O-] + [CH]=O	63.0
C-N	CC(C)(C)C=C[CH]C=O + O=[N+][O-]	36.5

C=CCC(C)(C)S:

bond	radicals formed	enthalpy of homolysis (kcal/mol)
C-H	[CH]=CCC(C)(C)S + [H]	111.2
C-H	C=[C]CC(C)(C)S + [H]	107.4
C-H	[CH2]C(C)(S)CC=C + [H]	101.2
C-C	[CH]=C + [CH2]C(C)(C)S	99.5
S-H	C=CCC(C)(C)[S] + [H]	88.0
C-H	C=C[CH]C(C)(C)S + [H]	85.3
C-C	C=CC[C](C)S + [CH3]	82.9
C-S	C=CC[C](C)C + [SH]	73.5
C-C	[CH2]C=C + C[C](C)S	68.7